Computed tautomeric equilibria (gas phase, 298.15 K, from a machine-learned potential, ±1.9 kJ/mol):

tautomer A,tautomer B,ΔH (A to B) (kJ/mol),ΔG (A to B) (kJ/mol)
CC(C)c1csc(O)n1,CC(C)c1csc(=O)[nH]1,-31.8,-31.9
CC(C)c1nc(-c2ccccc2)cs1,CC(C)=C1NC(c2ccccc2)=CS1,88.3,82.9
CC(C)c1nc(C#N)cs1,CC(C)=C1NC(C#N)=CS1,88.9,83.1